Computed positions (Å), relaxed molecules. Atoms in the order of the SMILES, hydrogens last

**CP(C)/C=C/C=C/C=C/C(=O)O**

| atom | x (Å) | y (Å) | z (Å) |
| --- | --- | --- | --- |
| C1 | -4.415 | -0.630 | -0.499 |
| P2 | -2.982 | -1.355 | -1.396 |
| C3 | -3.192 | -3.105 | -0.869 |
| C4 | -1.663 | -0.869 | -0.252 |
| C5 | -0.564 | -0.213 | -0.663 |
| C6 | 0.503 | 0.203 | 0.221 |
| C7 | 1.604 | 0.859 | -0.200 |
| C8 | 2.657 | 1.269 | 0.693 |
| C9 | 3.760 | 1.927 | 0.298 |
| C10 | 4.785 | 2.309 | 1.282 |
| O11 | 4.751 | 2.084 | 2.465 |
| O12 | 5.811 | 2.966 | 0.698 |
| H13 | -4.422 | -0.913 | 0.554 |
| H14 | -4.381 | 0.455 | -0.577 |
| H15 | -5.339 | -0.975 | -0.963 |
| H16 | -3.288 | -3.194 | 0.214 |
| H17 | -2.338 | -3.692 | -1.202 |
| H18 | -4.089 | -3.512 | -1.336 |
| H19 | -1.767 | -1.110 | 0.806 |
| H20 | -0.455 | 0.027 | -1.716 |
| H21 | 0.398 | -0.030 | 1.275 |
| H22 | 1.713 | 1.094 | -1.253 |
| H23 | 2.556 | 1.034 | 1.747 |
| H24 | 3.928 | 2.197 | -0.736 |
| H25 | 6.430 | 3.176 | 1.408 |

Bonds of each atom but hydrogen, with their lengths:
C1: P2 1.839, H13 1.090, H14 1.088, H15 1.090
P2: C1 1.839, C3 1.840, C4 1.812
C3: P2 1.840, H16 1.091, H17 1.088, H18 1.090
C4: P2 1.812, C5 1.344, H19 1.090
C5: C4 1.344, C6 1.447, H20 1.085
C6: C5 1.447, C7 1.349, H21 1.085
C7: C6 1.349, C8 1.440, H22 1.084
C8: C7 1.440, C9 1.344, H23 1.085
C9: C8 1.344, C10 1.471, H24 1.082
C10: C9 1.471, O11 1.205, O12 1.351
O11: C10 1.205
O12: C10 1.351, H25 0.965

Angles: C1–P2–C3 98°, C1–P2–C4 99°, C3–P2–C4 99°, P2–C4–C5 122°, C4–C5–C6 124°, C5–C6–C7 123°, C6–C7–C8 123°, C7–C8–C9 124°, C8–C9–C10 120°, C9–C10–O11 126°, C9–C10–O12 111°, O11–C10–O12 122°

**CC(=O)NCC(=O)/N=C/C1CCC1**

| atom | x (Å) | y (Å) | z (Å) |
| --- | --- | --- | --- |
| C1 | -4.132 | -2.900 | -2.306 |
| C2 | -3.661 | -1.701 | -1.523 |
| O3 | -4.420 | -0.823 | -1.148 |
| N4 | -2.335 | -1.662 | -1.246 |
| C5 | -1.774 | -0.588 | -0.479 |
| C6 | -0.286 | -0.773 | -0.360 |
| O7 | 0.296 | -1.742 | -0.796 |
| N8 | 0.341 | 0.252 | 0.369 |
| C9 | 1.411 | 0.733 | -0.129 |
| C10 | 2.228 | 1.744 | 0.579 |
| C11 | 1.848 | 2.173 | 2.007 |
| C12 | 3.350 | 2.158 | 2.365 |
| C13 | 3.598 | 1.253 | 1.138 |
| H14 | -3.314 | -3.495 | -2.706 |
| H15 | -4.738 | -3.523 | -1.650 |
| H16 | -4.766 | -2.556 | -3.118 |
| H17 | -1.706 | -2.389 | -1.542 |
| H18 | -2.198 | -0.541 | 0.527 |
| H19 | -1.981 | 0.382 | -0.936 |
| H20 | 1.779 | 0.381 | -1.098 |
| H21 | 2.391 | 2.605 | -0.074 |
| H22 | 1.301 | 3.105 | 2.120 |
| H23 | 1.302 | 1.374 | 2.504 |
| H24 | 3.634 | 1.767 | 3.338 |
| H25 | 3.803 | 3.138 | 2.227 |
| H26 | 4.482 | 1.432 | 0.533 |
| H27 | 3.546 | 0.199 | 1.405 |

Bonds of each atom but hydrogen, with their lengths:
C1: C2 1.507, H14 1.088, H15 1.089, H16 1.086
C2: C1 1.507, O3 1.220, N4 1.355
O3: C2 1.220
N4: C2 1.355, C5 1.434, H17 1.006
C5: N4 1.434, C6 1.504, H18 1.093, H19 1.092
C6: C5 1.504, O7 1.212, N8 1.405
O7: C6 1.212
N8: C6 1.405, C9 1.274
C9: N8 1.274, C10 1.480, H20 1.095
C10: C9 1.480, C11 1.539, C13 1.559, H21 1.093
C11: C10 1.539, C12 1.544, H22 1.087, H23 1.088
C12: C11 1.544, C13 1.545, H24 1.086, H25 1.088
C13: C10 1.559, C12 1.545, H26 1.086, H27 1.089

Angles: C1–C2–O3 123°, C1–C2–N4 116°, O3–C2–N4 122°, C2–N4–C5 121°, N4–C5–C6 110°, C5–C6–O7 123°, C5–C6–N8 113°, O7–C6–N8 124°, C6–N8–C9 117°, N8–C9–C10 122°, C9–C10–C11 120°, C9–C10–C13 116°, C11–C10–C13 88°, C10–C11–C12 88°, C11–C12–C13 89°, C10–C13–C12 88°

**C(=C\[C@@H]1C[C@H]1Oc1ccccc1)/C1CCC1**

| atom | x (Å) | y (Å) | z (Å) |
| --- | --- | --- | --- |
| C1 | 0.601 | -0.926 | -1.472 |
| C2 | 1.197 | 0.209 | -1.094 |
| C3 | 0.503 | 1.498 | -0.941 |
| C4 | 1.244 | 2.805 | -1.146 |
| C5 | 0.850 | 2.390 | 0.222 |
| O6 | -0.170 | 3.137 | 0.813 |
| C7 | -0.970 | 2.468 | 1.699 |
| C8 | -1.925 | 3.244 | 2.356 |
| C9 | -2.784 | 2.652 | 3.268 |
| C10 | -2.700 | 1.286 | 3.536 |
| C11 | -1.748 | 0.524 | 2.876 |
| C12 | -0.877 | 1.103 | 1.953 |
| C13 | 1.280 | -2.239 | -1.606 |
| C14 | 0.685 | -3.464 | -0.863 |
| C15 | 1.064 | -4.335 | -2.079 |
| C16 | 1.106 | -3.042 | -2.921 |
| H17 | -0.462 | -0.908 | -1.702 |
| H18 | 2.260 | 0.197 | -0.866 |
| H19 | -0.545 | 1.510 | -1.210 |
| H20 | 2.291 | 2.756 | -1.408 |
| H21 | 0.687 | 3.621 | -1.581 |
| H22 | 1.613 | 2.050 | 0.913 |
| H23 | -1.973 | 4.301 | 2.139 |
| H24 | -3.520 | 3.259 | 3.774 |
| H25 | -3.369 | 0.828 | 4.248 |
| H26 | -1.672 | -0.536 | 3.072 |
| H27 | -0.151 | 0.492 | 1.439 |
| H28 | 2.341 | -2.143 | -1.368 |
| H29 | -0.396 | -3.364 | -0.773 |
| H30 | 1.103 | -3.716 | 0.110 |
| H31 | 0.374 | -5.120 | -2.381 |
| H32 | 2.059 | -4.762 | -1.963 |
| H33 | 1.875 | -2.938 | -3.683 |
| H34 | 0.132 | -2.832 | -3.364 |

Bonds of each atom but hydrogen, with their lengths:
C1: C2 1.337, C13 1.484, H17 1.088
C2: C1 1.337, C3 1.472, H18 1.087
C3: C2 1.472, C4 1.516, C5 1.506, H19 1.082
C4: C3 1.516, C5 1.483, H20 1.080, H21 1.080
C5: C3 1.506, C4 1.483, O6 1.396, H22 1.084
O6: C5 1.396, C7 1.368
C7: O6 1.368, C8 1.395, C12 1.392
C8: C7 1.395, C9 1.386, H23 1.080
C9: C8 1.386, C10 1.395, H24 1.080
C10: C9 1.395, C11 1.387, H25 1.079
C11: C10 1.387, C12 1.395, H26 1.081
C12: C7 1.392, C11 1.395, H27 1.079
C13: C1 1.484, C14 1.551, C16 1.551, H28 1.092
C14: C13 1.551, C15 1.543, H29 1.089, H30 1.089
C15: C14 1.543, C16 1.544, H31 1.088, H32 1.089
C16: C13 1.551, C15 1.544, H33 1.088, H34 1.090

Angles: C2–C1–C13 125°, C1–C2–C3 124°, C2–C3–C4 121°, C2–C3–C5 119°, C4–C3–C5 59°, C3–C4–C5 60°, C3–C5–C4 61°, C3–C5–O6 118°, C4–C5–O6 116°, C5–O6–C7 116°, O6–C7–C8 116°, O6–C7–C12 124°, C8–C7–C12 120°, C7–C8–C9 120°, C8–C9–C10 121°, C9–C10–C11 119°, C10–C11–C12 121°, C7–C12–C11 119°, C1–C13–C14 119°, C1–C13–C16 119°, C14–C13–C16 87°, C13–C14–C15 89°, C14–C15–C16 88°, C13–C16–C15 89°